# Electron affinities of radicals (computed, gas phase, 298.15 K, machine-learned potential, ±0.5 kcal/mol)

radical: anion, electron affinity (kcal/mol)
- COCOC(=O)[C](N)N: COCOC(=O)[C-](N)N, 19.8
- COCOC(=O)[C](N)F: COCOC(=O)[C-](N)F, 31.6
- COCOC(=O)[C](N)S: COCOC(=O)[C-](N)S, 36.3
- CS[C](N)C(=O)OCO: CS[C-](N)C(=O)OCO, 38.3
- COCOC(=O)C([NH])N: COCOC(=O)C([NH-])N, 38.8
- COCOC(=O)C(N)[S]: COCOC(=O)C(N)[S-], 63.1